**Isomers (calculated, gas phase, 298.15 K)**

C4H8N2S (±0.014 eV):

isomer: ΔH relative to the lowest isomer listed (eV)
C[C@](N)(C#N)CS: 0.000
N#CC[C@H](N)CS: 0.057
C=CCNC(N)=S: 0.162
N#C[C@H](CN)CS: 0.217
C=CNC(=S)NC: 0.304
CS[C@H](C#N)CN: 0.314
N#CCSCCN: 0.336
NC(=S)NC1CC1: 0.381
CSCNCC#N: 0.559
CS/N=C/C=C\N: 0.769
CSC1=NNCC1: 0.929
CS[C@H]1CCN=N1: 1.155

C9H18N2O2S (±0.01 eV):

NS(=O)(=O)[C@H]1CCN[C@H]2CCCC[C@H]12: 0.000
NS(=O)(=O)[C@H]1CCN[C@H]2CCCC[C@@H]12: 0.035
NS(=O)(=O)[C@H]1CCN[C@@H]2CCCC[C@H]21: 0.095
NS(=O)(=O)[C@H]1CCN[C@@H]2CCCC[C@@H]21: 0.136

C10H20O (±0.009 eV):

C[C@H]1CC[C@@H](OC(C)(C)C)C1: 0.000
C[C@H]1CC[C@H](OC(C)(C)C)C1: 0.002

C11H7N3 (±0.03 eV):

c1cnc2cc3cnccc3nc2c1: 0.000
N#Cc1ccc(-c2ncccn2)cc1: 0.144
N#Cc1cnc(-c2ccccc2)cn1: 0.557
c1cc2c(ccc3ccnnc32)cn1: 0.672
C(#Cc1cnncn1)c1ccccc1: 2.867
C(#Cc1cncnn1)c1ccccc1: 2.893

C18H25N3S (±0.04 eV):

SC1(/N=C/c2cc3c(cn2)[C@H]2CCCC[C@H]2NC3)CCCC1: 0.000
CNC[C@H](CCc1cncc(CN)c1)[C@@H]1CCc2cscc21: 0.643

C11H12FN3O (±0.03 eV):

OCc1cc(CCc2cnccc2F)n[nH]1: 0.000
CN(C)c1c(NO)cc2ncccc2c1F: 1.310
Fc1nccc(/C=C/[C@H]2ON[C@@H]3CC[C@@H]32)n1: 2.194

C7H13NO3 (±0.02 eV):

COC[C@H]1C(=O)N[C@@H]1CCO: 0.000
COC[C@H]1NC(=O)[C@@H]1COC: 0.544
CON1CC[C@H](CO)CC1=O: 0.798
CO[C@H]1CCN(OC)C(=O)C1: 1.158
CC(C)[C@H]1C[C@H]([N+](=O)[O-])CO1: 1.890

C9H10N6OS (±0.03 eV):

CC(=O)Nc1ccncc1SCc1nnn[nH]1: 0.000
O/N=C/c1cnnnc1CCCc1ncsn1: 2.636